Molecules heated until they break, 1.5 ps at each temperature, computed

SMILES	first breaks at (K)	bonds broken	pieces
O=Cc1cc2ccc3c(-c4ccc(C(F)(F)C(=O)[N+](=O)[O-])cc4)ccc4ccc(c1C(F)(F)C(F)(F)NNS)c2c43	3200	C–C, C–N and N=O	C26H15F6N2OS, CO2 (carbon dioxide) and NO
c1cc(NNNc2ccc(CC3CCCCC3)cc2)ccc1CC1CCCCC1	2500	N–N	C13H19N2 and C13H18N
BrPC1CC(PBr)CC(PBr)C1	3200	Br–P, C–C and 2 C–P	C6H10P, 2 PHBr and Br
N#C/C=C/NC(=O)C#CN(N)NNNNN=[N+]=[N-]	1800	2 N–H and 2 N–N	C6H7N6O, HN3, N2 (nitrogen) and H
O=S(=O)(OSc1ccccc1)C12CC(SSP)(C1)C2	3200	3 C–C, C–H, 2 C–S and O–S	C6H5OS, C3H4, PH2S2, C2H2 and SO2 (sulfur dioxide)
FC(F)(S)C(F)(F)OB1NB(OC(F)(F)C(F)(F)S)N(OC(F)(F)C(F)(F)S)B(OC(F)(F)C(F)(F)S)N1OC(F)(F)C(F)(F)S	3200	B–N, B–O, C–C, C–F, 2 N–O and S–H	C6H3B3F12N3O3S3, C2H2F4OS, CHF2S and CF2O
C=C[PH]1=N[PH](OONF)=N[PH](CSPC(F)(F)F)=N1	1000	O–O	C4H9F3N3OP4S and HNOF
CC(C)c1cc([SiH2]NNO)c(NNC(C)(C)Cl)c(C(=O)O)c1	3200	C–C, C–Cl, C–N, N–H, N–N and N–O	C9H11N3O2Si, C3H7N, CH3, HO and HCl
O=C(O)c1csc(C(=O)O)c1	none up to 4000	none	C6H4O4S
CON1B(PBC(=O)OC2CCCCC2)NB(C)N(C=CCl)B1S	3200	N–O	C10H20B4ClN3O2PS and CH3O
Brc1ccc2c(Br)c(Br)c(Br)cc2c1	4000	Br–C and C~C	C10H4Br3 and Br
[N-]=[N+]=NC(=O)C(=O)B1N(C(=O)C(=O)N=[N+]=[N-])BN(C(=O)C(=O)N=[N+]=[N-])B(C(=O)C(=O)N=[N+]=[N-])N1C(=O)C(=O)N=[N+]=[N-]	1800	C–C and N=N	C10HB3N16O10 and N2 (nitrogen)

SMILES,first breaks at (K),bonds broken,pieces
FC(F)(F)C12CC(C34CC(C56CC(C(F)(F)F)(C5)C6)(C3)C4)(C1)C2,4000,9 C–C,"C10H12, C3H2F3, C3H4 and CF3"
COc1ccc2c(c1)C1(OOc3ccc(C=O)cc3)c3ccccc3C2(C(=O)OC(=O)OC(C)(C)N)c2ccccc21,1800,C–O and N–H,C30H20O8 and C3H7N
COC12CC([Si](OC)([SiH2]C#CNON)[SiH2]PC(=O)C(=O)O)(C1)C2,1800,N–O,C11H19NO5PSi3 and H2NO
C=C/N=N/COC(=O)C12C3C4(C(=O)OC/N=N/C=C)C1(C(=O)OC/N=N/C=C)C1(C(=O)OC/N=N/C=C)C2(C(=O)OC/N=N/C=C)C3(C(=O)OC/N=N/C=C)C41C(=O)OC/N=N/C=C,2500,2 C–N,"C34H33N12O14, C2H3 and N2 (nitrogen)"
CC(C)(PS)[SiH]1O[SiH2]O[Si](C(C)(C)PS)(C(C)(C)PS)O1,3200,2 C–Si,C3H11O3PSSi3 and 2 C3H8PS
BrOC12CC(NC34CC(OBr)(C3)C4)(C1)C2,2500,2 Br–O and 3 C–C,C10H13BrNO2 and Br
COC=CP1(C=COC)=NP(C=COC)(C=COC)=NP(C=COC)(C=COC)=N1,4000,"C=C, 6 C–H, 5 C–O, 4 C–P, N=P and 2 N–P","C4H7NOP2, C2H3NO, 3 C2H2, 3 CH2O, 2 CH3 and 4 other small pieces"
C=CCC1CC(BC=O)CC(N=NC[SiH2]NO)C1,2500,C–C and C–H,C11H21BN3O2Si and H
NOOC(F)(F)C(C(F)(F)OON)(C(F)(F)OON)C(F)(F)OON,1000,N–H and O–O,"C5H6F8N3O7, HNO and H"
C1CCC(C2C(C3CCCCC3)C(C3CCCCC3)C2C2CCCCC2)CC1,2500,C–C,C22H37 and C6H11
SN=Nc1ccc(N=NS)s1,1800,C–N and 2 N–S,"C4H2N2S, 2 HS and N2 (nitrogen)"
CONNNc1sc(NNNOC)c(NNNOC)c1NNNOC,2500,"C–H, 4 N–N and 4 N–O","C4H4N4S, 3 CH3O, 4 H2N2, CH2O and H"
NC#CSSC1CCC1C=CC#Cc1ccc(N)cc1,3200,2 C–C and S–S,"C12H11N, C2H2NS and C2H3S"
O=C(C#Cc1sc(C#CC(=O)NO)c(C#CC(=O)NO)c1C#CC(=O)NO)NO,4000,"C~C, C~S, C–C, 3 C–N, N–H, N–O and O–H","C11H3N2O3, C4OS, 2 H2NO, CO (carbon monoxide) and HO"
O=C(F)c1ccc(-c2sccc2C(F)(F)/C=C/SSc2ccccc2)cc1,4000,"C~C, C–H and S–S",C14H9F3OS2 and C6H4S
FC(F)(SSC1COC(SSC(F)(F)C23CC(S)(C2)C3)COC(SSC(F)(F)C23CC(S)(C2)C3)CO1)C12CC(S)(C1)C2,2500,"C–C, C–O and C–S","C11H15F2O2S3, C7H8F2OS3 and C6H7F2S3"
CC(C)(C)C1CC12CC2S[SiH3],3200,"3 C–C, 2 C–H and Si–H",C6H12 and C3H6SSi
O=C(Oc1cc2ccc3c(OC(=O)PF)cc(OC(=O)PF)c4ccc(c1)c2c34)PF,3200,"C~C, 3 C–O and 3 C–P","C16H7O2, CO2, 3 PHF and 2 CO (carbon monoxide)"
BNC(=O)C12CC3(C(=O)NB)CC(C(=O)NB)(C1)CC(C(=O)NB)(C2)C3,4000,"2 B–N, C=O, 4 C–C, C–H, C–N and N–H","C9H11BN2O, C4H7BNO, BH3O, BH3N and CO"
COC12CC(C(F)(F)c3cc(C(=O)NC#N)c(C)c(S)c3[SiH3])(C1)C2,4000,"C~C, 5 C–C, C–H, C–N, C–O, C–S and C–Si","C11H11F2Si, CH3, CHN2, 2 CO (carbon monoxide), HS and 2 other small pieces"

SMILES	first breaks at (K)	bonds broken	pieces
C=CNc1ccc(C23CC4CC(N=NO[N+](=O)[O-])(CC(PSSPF)(C4)C2)C3)cc1	1000	C–N and N–O	C18H23FNP2S2, NO3 and N2
COC(=O)SN(C#N)C#CSC(C)(C)C1CCCCC1	3200	C–H and N–S	C12H17N2S and C2H3O2S
[SiH3]BNC#CC1CC12CC2C#CNB[SiH3]	3200	3 C–C, C–N and N–H	C4H8BNSi, C5H4 and BSiH4N
N#CC(=O)N1BNB(OOS)NB1F	1000	O–O	C2H3B3FN4O2 and HSO